# Effects of one substituent, computed (isolated molecules, 298.15 K, ±2 kJ/mol)

## Bond dissociation enthalpy

| substituent | molecule | product | bond dissociation enthalpy (kJ/mol) |
| --- | --- | --- | --- |
| 2-thienyl | C#CC(Cc1cccs1)OC(C)=O | C#CC([O])Cc1cccs1 + C[C]=O | 423 |
| 2-oxopropyl | C#CC(CCC(C)=O)OC(C)=O | C#CC([O])CCC(C)=O + C[C]=O | 421 |
| phenyl | C#CC(Cc1ccccc1)OC(C)=O | C#CC([O])Cc1ccccc1 + C[C]=O | 423 |
| 4-aminophenyl | C#CC(Cc1ccc(N)cc1)OC(C)=O | C#CC([O])Cc1ccc(N)cc1 + C[C]=O | 422 |
| methylsulfonyl | C#CC(CS(C)(=O)=O)OC(C)=O | C#CC([O])CS(C)(=O)=O + C[C]=O | 424 |
| H | C#CC(C)OC(C)=O | C#CC(C)[O] + C[C]=O | 422 |
| acetoxy | C#CC(COC(C)=O)OC(C)=O | C#CC([O])COC(C)=O + C[C]=O | 426 |

## Deprotonation enthalpy

| substituent | molecule | product | deprotonation enthalpy (kJ/mol) |
| --- | --- | --- | --- |
| methyl | Cc1cccc(NC(=O)CN)c1 | Cc1cccc(NC(=O)[CH-]N)c1 | 1544 |
| bromo | NCC(=O)Nc1cccc(Br)c1 | N[CH-]C(=O)Nc1cccc(Br)c1 | 1522 |
| cyano | N#Cc1cccc(NC(=O)CN)c1 | N#Cc1cccc(NC(=O)[CH-]N)c1 | 1505 |
| ethyl | CCc1cccc(NC(=O)CN)c1 | CCc1cccc(NC(=O)[CH-]N)c1 | 1543 |
| benzyl | NCC(=O)Nc1cccc(Cc2ccccc2)c1 | N[CH-]C(=O)Nc1cccc(Cc2ccccc2)c1 | 1538 |
| formyl | NCC(=O)Nc1cccc(C=O)c1 | N[CH-]C(=O)Nc1cccc(C=O)c1 | 1517 |
| methylthio | CSc1cccc(NC(=O)CN)c1 | CSc1cccc(NC(=O)[CH-]N)c1 | 1538 |
| mercapto | NCC(=O)Nc1cccc(S)c1 | N[CH-]C(=O)Nc1cccc(S)c1 | 1529 |
| tert-butyl | CC(C)(C)c1cccc(NC(=O)CN)c1 | CC(C)(C)c1cccc(NC(=O)[CH-]N)c1 | 1541 |
| H | NCC(=O)Nc1ccccc1 | N[CH-]C(=O)Nc1ccccc1 | 1543 |
| carbamoyl | NCC(=O)Nc1cccc(C(N)=O)c1 | N[CH-]C(=O)Nc1cccc(C(N)=O)c1 | 1515 |
| fluoro | NCC(=O)Nc1cccc(F)c1 | N[CH-]C(=O)Nc1cccc(F)c1 | 1528 |
| isopropyl | CC(C)c1cccc(NC(=O)CN)c1 | CC(C)c1cccc(NC(=O)[CH-]N)c1 | 1542 |
| methylsulfonyl | CS(=O)(=O)c1cccc(NC(=O)CN)c1 | CS(=O)(=O)c1cccc(NC(=O)[CH-]N)c1 | 1507 |
| vinyl | C=Cc1cccc(NC(=O)CN)c1 | C=Cc1cccc(NC(=O)[CH-]N)c1 | 1537 |
| methoxy | COc1cccc(NC(=O)CN)c1 | COc1cccc(NC(=O)[CH-]N)c1 | 1537 |
| methoxycarbonyl | COC(=O)c1cccc(NC(=O)CN)c1 | COC(=O)c1cccc(NC(=O)[CH-]N)c1 | 1528 |
| chloro | NCC(=O)Nc1cccc(Cl)c1 | N[CH-]C(=O)Nc1cccc(Cl)c1 | 1524 |
| phenyl | NCC(=O)Nc1cccc(-c2ccccc2)c1 | N[CH-]C(=O)Nc1cccc(-c2ccccc2)c1 | 1534 |
| acetoxy | CC(=O)Oc1cccc(NC(=O)CN)c1 | CC(=O)Oc1cccc(NC(=O)[CH-]N)c1 | 1522 |
| aminomethyl | NCC(=O)Nc1cccc(CN)c1 | N[CH-]C(=O)Nc1cccc(CN)c1 | 1534 |
| hydroxymethyl | NCC(=O)Nc1cccc(CO)c1 | N[CH-]C(=O)Nc1cccc(CO)c1 | 1530 |
| trifluoromethyl | NCC(=O)Nc1cccc(C(F)(F)F)c1 | N[CH-]C(=O)Nc1cccc(C(F)(F)F)c1 | 1515 |
| ethynyl | C#Cc1cccc(NC(=O)CN)c1 | C#Cc1cccc(NC(=O)[CH-]N)c1 | 1532 |
| cyclopropyl | NCC(=O)Nc1cccc(C2CC2)c1 | N[CH-]C(=O)Nc1cccc(C2CC2)c1 | 1539 |
| nitro | NCC(=O)Nc1cccc([N+](=O)[O-])c1 | N[CH-]C(=O)Nc1cccc([N+](=O)[O-])c1 | 1503 |
| dimethylamino | CN(C)c1cccc(NC(=O)CN)c1 | CN(C)c1cccc(NC(=O)[CH-]N)c1 | 1545 |
| hydroxy | NCC(=O)Nc1cccc(O)c1 | N[CH-]C(=O)Nc1cccc(O)c1 | 1533 |
| acetyl | CC(=O)c1cccc(NC(=O)CN)c1 | CC(=O)c1cccc(NC(=O)[CH-]N)c1 | 1518 |
| amino | NCC(=O)Nc1cccc(N)c1 | N[CH-]C(=O)Nc1cccc(N)c1 | 1545 |
| carboxy | NCC(=O)Nc1cccc(C(=O)O)c1 | N[CH-]C(=O)Nc1cccc(C(=O)O)c1 | 1519 |
| acetamido | CC(=O)Nc1cccc(NC(=O)CN)c1 | CC(=O)Nc1cccc(NC(=O)[CH-]N)c1 | 1530 |

| substituent | molecule | product | deprotonation enthalpy (kJ/mol) |
| --- | --- | --- | --- |
| 4-aminophenyl | Nc1ccc(CO)cc1 | Nc1ccc(C[O-])cc1 | 1557 |
| hydroxy | OCO | [O-]CO | 1537 |
| propynyl | CC#CCO | CC#CC[O-] | 1567 |
| difluoromethyl | OCC(F)F | [O-]CC(F)F | 1535 |
| dimethylamino | CN(C)CO | CN(C)C[O-] | 1556 |
| 4-methoxyphenyl | COc1ccc(CO)cc1 | COc1ccc(C[O-])cc1 | 1549 |
| amino | NCO | NC[O-] | 1563 |
| 2-thienyl | OCc1cccs1 | [O-]Cc1cccs1 | 1542 |
| 4-(trifluoromethyl)phenyl | OCc1ccc(C(F)(F)F)cc1 | [O-]Cc1ccc(C(F)(F)F)cc1 | 1511 |
| methoxymethyl | COCCO | COCC[O-] | 1571 |
| tert-butyl | CC(C)(C)CO | CC(C)(C)C[O-] | 1565 |
| cyclopropyl | OCC1CC1 | [O-]CC1CC1 | 1572 |
| isopropenyl | C=C(C)CO | C=C(C)C[O-] | 1565 |
| carbamoyl | NC(=O)CO | NC(=O)C[O-] | 1511 |
| fluoromethyl | OCCF | [O-]CCF | 1557 |
| methylsulfonyl | CS(=O)(=O)CO | CS(=O)(=O)C[O-] | 1461 |
| 4-fluorophenyl | OCc1ccc(F)cc1 | [O-]Cc1ccc(F)cc1 | 1529 |
| H | CO | C[O-] | 1599 |
| cyano | N#CCO | N#CC[O-] | 1496 |
| fluoro | OCF | [O-]CF | 1503 |
| trimethylsilyl | C[Si](C)(C)CO | C[Si](C)(C)C[O-] | 1564 |
| oxiranyl | OCC1CO1 | [O-]CC1CO1 | 1561 |
| acetyl | CC(=O)CO | CC(=O)C[O-] | 1544 |
| cyanomethyl | N#CCCO | N#CCC[O-] | 1515 |
| allyl | C=CCCO | C=CCC[O-] | 1569 |
| ethynyl | C#CCO | C#CC[O-] | 1553 |
| methyl | CCO | CC[O-] | 1586 |
| dimethylphosphino | CP(C)CO | CP(C)C[O-] | 1530 |
| isopropyl | CC(C)CO | CC(C)C[O-] | 1573 |
| ethyl | CCCO | CCC[O-] | 1579 |
| 4-methylphenyl | Cc1ccc(CO)cc1 | Cc1ccc(C[O-])cc1 | 1549 |
| 4-nitrophenyl | O=[N+]([O-])c1ccc(CO)cc1 | O=[N+]([O-])c1ccc(C[O-])cc1 | 1496 |
| methylsulfinyl | CS(=O)CO | CS(=O)C[O-] | 1479 |
| hydroxymethyl | OCCO | [O-]CCO | 1530 |
| formyl | O=CCO | O=CC[O-] | 1540 |
| cyclobutyl | OCC1CCC1 | [O-]CC1CCC1 | 1568 |
| 2-furyl | OCc1ccco1 | [O-]Cc1ccco1 | 1549 |
| vinyl | C=CCO | C=CC[O-] | 1565 |
| 2-oxopropyl | CC(=O)CCO | CC(=O)CC[O-] | 1538 |
| propargyl | C#CCCO | C#CCC[O-] | 1555 |